# Tautomers, calculated (gas phase, 298.15 K, machine-learned potential, ±2 kJ/mol)

tautomer A,tautomer B,ΔH (A to B) (kJ/mol),ΔG (A to B) (kJ/mol)
CC(C)=c1cnc(=C(O)O)cn1,CC(C)c1cnc(C(=O)O)cn1,-129.0,-125.5
CC(C)=C1C=NC(C(=O)O)=CN1,CC(C)c1cnc(C(=O)O)cn1,-69.6,-66.6
CC(C)=C1C=NC(C(=O)O)C=N1,CC(C)c1cnc(C(=O)O)cn1,-97.1,-95.3